Computed conformers (gas phase, atoms numbered as in the SMILES, hydrogens last, ±0.4 kJ/mol)

Cc1ccc(C[C@](N)(O)C#N)cc1

| conformer | shape | ΔE (kJ/mol) |
| --- | --- | --- |
| 1 | C4-C5-C6-C7 -90°; C5-C6-C7-N8 176°; C6-C7-N8-H21 180°; C6-C7-O9-H23 -51° | 0.0 |
| 2 | C4-C5-C6-C7 96°; C5-C6-C7-N8 -58°; C6-C7-N8-H21 50°; C6-C7-O9-H23 78° | 2.2 |
| 3 | C4-C5-C6-C7 -91°; C5-C6-C7-N8 65°; C6-C7-N8-H21 -177°; C6-C7-O9-H23 53° | 4.5 |
| 4 | C4-C5-C6-C7 -89°; C5-C6-C7-N8 173°; C6-C7-N8-H21 63°; C6-C7-O9-H23 -55° | 7.3 |
| 5 | C4-C5-C6-C7 -86°; C5-C6-C7-N8 -59°; C6-C7-N8-H21 58°; C6-C7-O9-H23 -71° | 9.6 |

Cc1ccc(C[C@](O)(C#N)C=O)cc1

| conformer | shape | ΔE (kJ/mol) |
| --- | --- | --- |
| 1 | C4-C5-C6-C7 -100°; C5-C6-C7-O8 -68°; C6-C7-O8-H22 125°; C6-C7-C11-O12 -123°; hydrogen bond O8-H···O12 2.01 Å | 0.0 |
| 2 | C4-C5-C6-C7 -83°; C5-C6-C7-O8 -178°; C6-C7-O8-H22 123°; C6-C7-C11-O12 -116°; hydrogen bond O8-H···O12 2.01 Å | 0.6 |
| 3 | C4-C5-C6-C7 95°; C5-C6-C7-O8 62°; C6-C7-O8-H22 125°; C6-C7-C11-O12 -120°; hydrogen bond O8-H···O12 2.02 Å | 3.2 |
| 4 | C4-C5-C6-C7 96°; C5-C6-C7-O8 63°; C6-C7-O8-H22 125°; C6-C7-C11-O12 -119°; hydrogen bond O8-H···O12 2.02 Å | 3.2 |
| 5 | C4-C5-C6-C7 -91°; C5-C6-C7-O8 57°; C6-C7-O8-H22 -51°; C6-C7-C11-O12 24° | 6.3 |